Conformers (computed, gas phase, atoms numbered as in the SMILES, hydrogens last, from a machine-learned potential, ±0.1 kcal/mol)

C#Cc1ncncc1[C@@H](O)[C@@H]1C[C@H](C(F)F)N(C(N)=O)C1

conformer: shape, ΔE (kcal/mol)
1: C7-C8-C9-O10 126°; C8-C9-O10-H26 62°; C8-C9-C11-C12 174°; C12-C13-C14-F15 61°; C13-N17-C18-N19 173°, 0.00
2: C7-C8-C9-O10 -21°; C8-C9-O10-H26 -169°; C8-C9-C11-C12 -65°; C12-C13-C14-F15 177°; C13-N17-C18-N19 -25°, 1.08
3: C7-C8-C9-O10 -32°; C8-C9-O10-H26 -175°; C8-C9-C11-C12 59°; C12-C13-C14-F15 -56°; C13-N17-C18-N19 174°, 1.16
4: C7-C8-C9-O10 122°; C8-C9-O10-H26 180°; C8-C9-C11-C12 175°; C12-C13-C14-F15 61°; C13-N17-C18-N19 173°, 2.26
5: C7-C8-C9-O10 144°; C8-C9-O10-H26 -51°; C8-C9-C11-C12 64°; C12-C13-C14-F15 61°; C13-N17-C18-N19 175°, 2.98

C#Cc1ncncc1[C@@H](O)[C@H]1C[C@H](C(F)F)N(C(N)=O)C1

1: C7-C8-C9-O10 126°; C8-C9-O10-H26 60°; C8-C9-C11-C12 60°; C12-C13-C14-F15 -51°; C13-N17-C18-N19 168°, 0.00
2: C7-C8-C9-O10 -20°; C8-C9-O10-H26 -162°; C8-C9-C11-C12 180°; C12-C13-C14-F15 -50°; C13-N17-C18-N19 168°, 0.23
3: C7-C8-C9-O10 -21°; C8-C9-O10-H26 -158°; C8-C9-C11-C12 178°; C12-C13-C14-F15 63°; C13-N17-C18-N19 -22°, 1.91
4: C7-C8-C9-O10 145°; C8-C9-O10-H26 -56°; C8-C9-C11-C12 172°; C12-C13-C14-F15 -50°; C13-N17-C18-N19 166°, 2.80
5: C7-C8-C9-O10 -43°; C8-C9-O10-H26 -66°; C8-C9-C11-C12 61°; C12-C13-C14-F15 -46°; C13-N17-C18-N19 -19°, 2.96

C#Cc1ncnn1C(=C)NC(C)=O

1: N6-N7-C8-C9 -180°; N7-C8-N10-C11 -178°; C8-N10-C11-C12 177°; hydrogen bond N10-H···N6 2.02 Å, 0.00
2: N6-N7-C8-C9 45°; N7-C8-N10-C11 -165°; C8-N10-C11-C12 172°, 2.30
3: N6-N7-C8-C9 30°; N7-C8-N10-C11 57°; C8-N10-C11-C12 1°, 2.81
4: N6-N7-C8-C9 30°; N7-C8-N10-C11 54°; C8-N10-C11-C12 -178°, 3.57
5: N6-N7-C8-C9 180°; N7-C8-N10-C11 -180°; C8-N10-C11-C12 -1°; hydrogen bond N10-H···N6 2.00 Å, 5.11

C#Cc1ncnn1/C(=N\c1nnn(C(C)C)n1)C(=O)CC(F)(F)F

1: N6-N7-C8-N9 47°; C8-N9-C10-N11 42°; N12-N13-C14-C15 120°; N7-C8-C18-O19 15°; C8-C18-C20-C21 88°, 0.00
2: N6-N7-C8-N9 47°; C8-N9-C10-N11 43°; N12-N13-C14-C15 -118°; N7-C8-C18-O19 15°; C8-C18-C20-C21 -180°, 0.37
3: N6-N7-C8-N9 54°; C8-N9-C10-N11 -153°; N12-N13-C14-C15 95°; N7-C8-C18-O19 12°; C8-C18-C20-C21 89°, 0.64
4: N6-N7-C8-N9 48°; C8-N9-C10-N11 39°; N12-N13-C14-C15 53°; N7-C8-C18-O19 14°; C8-C18-C20-C21 87°, 0.66
5: N6-N7-C8-N9 48°; C8-N9-C10-N11 42°; N12-N13-C14-C15 -71°; N7-C8-C18-O19 14°; C8-C18-C20-C21 180°, 1.04

C#Cc1ncnn1/C=C/C(=O)n1nc([Si](C)(C)C)nc1S(C)(=O)=O

1: N6-N7-C8-C9 -2°; C8-C9-C10-O11 -3°; C9-C10-N12-N13 -6°; N13-C14-Si15-C16 128°; N19-C20-S21-C22 4°, 0.00
2: N6-N7-C8-C9 -1°; C8-C9-C10-O11 -2°; C9-C10-N12-N13 23°; N13-C14-Si15-C16 115°; N19-C20-S21-C22 110°, 1.33
3: N6-N7-C8-C9 -180°; C8-C9-C10-O11 0°; C9-C10-N12-N13 0°; N13-C14-Si15-C16 -3°; N19-C20-S21-C22 0°, 1.51
4: N6-N7-C8-C9 173°; C8-C9-C10-O11 -3°; C9-C10-N12-N13 21°; N13-C14-Si15-C16 115°; N19-C20-S21-C22 112°, 2.75

C#Cc1ncnn1/C=C\C(=O)n1nc([Si](C)(C)C)nc1S(C)(=O)=O

1: N6-N7-C8-C9 146°; C8-C9-C10-O11 141°; C9-C10-N12-N13 -4°; N13-C14-Si15-C16 106°; N19-C20-S21-C22 4°, 0.00
2: N6-N7-C8-C9 -27°; C8-C9-C10-O11 133°; C9-C10-N12-N13 -7°; N13-C14-Si15-C16 -129°; N19-C20-S21-C22 3°, 0.82
3: N6-N7-C8-C9 -25°; C8-C9-C10-O11 132°; C9-C10-N12-N13 -7°; N13-C14-Si15-C16 17°; N19-C20-S21-C22 4°, 1.08
4: N6-N7-C8-C9 29°; C8-C9-C10-O11 -143°; C9-C10-N12-N13 21°; N13-C14-Si15-C16 4°; N19-C20-S21-C22 113°, 1.74
5: N6-N7-C8-C9 -12°; C8-C9-C10-O11 123°; C9-C10-N12-N13 155°; N13-C14-Si15-C16 -5°; N19-C20-S21-C22 19°, 2.37